Calculated proton affinities (isolated molecules, 298.15 K, from a machine-learned potential, ±0.6 kcal/mol)

CSc1c[nH]c(SC)n1

{"ion_formed": "CSc1c[nH]c(SC)[nH+]1", "atom": "N", "proton_affinity_kcal_per_mol": 228.4}
{"ion_formed": "CSc1nc([SH+]C)c[nH]1", "atom": "S", "proton_affinity_kcal_per_mol": 207.1}
{"ion_formed": "CSc1c[nH]c([SH+]C)n1", "atom": "S", "proton_affinity_kcal_per_mol": 194.4}

O=C(O)CCC(F)F

{"ion_formed": "OC(=[OH+])CCC(F)F", "atom": "O", "proton_affinity_kcal_per_mol": 193.7}

CC(=O)NC1CCC(c2ccc(N)cc2)C1

{"ion_formed": "CC(=[OH+])NC1CCC(c2ccc(N)cc2)C1", "atom": "O", "proton_affinity_kcal_per_mol": 226.2}
{"ion_formed": "CC(=O)NC1CCC(c2ccc([NH3+])cc2)C1", "atom": "N", "proton_affinity_kcal_per_mol": 218.1}

CS(=O)(=O)c1cccc(C(F)(F)F)c1

{"ion_formed": "CS(=O)(=[OH+])c1cccc(C(F)(F)F)c1", "atom": "O", "proton_affinity_kcal_per_mol": 191.9}

O=CCNC(=O)NCCc1ccccc1

{"ion_formed": "O=CCNC(=[OH+])NCCc1ccccc1", "atom": "O", "proton_affinity_kcal_per_mol": 223.8}

O=C1NC(c2ccco2)C1c1ccncc1

{"ion_formed": "O=C1NC(c2ccco2)C1c1cc[nH+]cc1", "atom": "N", "proton_affinity_kcal_per_mol": 228.5}
{"ion_formed": "[OH+]=C1NC(c2ccco2)C1c1ccncc1", "atom": "O", "proton_affinity_kcal_per_mol": 207.8}

C#CCOC(=O)C(N)c1ccccc1

{"ion_formed": "C#CCOC(=O)C([NH3+])c1ccccc1", "atom": "N", "proton_affinity_kcal_per_mol": 222.5}
{"ion_formed": "C#CCOC(=[OH+])C(N)c1ccccc1", "atom": "O", "proton_affinity_kcal_per_mol": 212.8}